Conformers (computed, gas phase, atoms numbered as in the SMILES, hydrogens last, ±0.4 kJ/mol):

**CC(=O)NBC[Si](C)(C)C**

| conformer | shape | ΔE (kJ/mol) |
| --- | --- | --- |
| 1 | C1-C2-N4-B5 0°; C2-N4-B5-C6 177°; N4-B5-C6-Si7 -91°; B5-C6-Si7-C8 -173° | 0.0 |
| 2 | C1-C2-N4-B5 178°; C2-N4-B5-C6 3°; N4-B5-C6-Si7 92°; B5-C6-Si7-C8 63° | 6.2 |
| 3 | C1-C2-N4-B5 179°; C2-N4-B5-C6 177°; N4-B5-C6-Si7 -95°; B5-C6-Si7-C8 64° | 11.3 |
| 4 | C1-C2-N4-B5 -180°; C2-N4-B5-C6 177°; N4-B5-C6-Si7 -93°; B5-C6-Si7-C8 67° | 11.3 |

**CN(C)[C@@H]1NC[C@@H](Cc2nnsn2)CN1**

| conformer | shape | ΔE (kJ/mol) |
| --- | --- | --- |
| 1 | C1-N2-C4-N5 -178°; C6-C7-C8-C9 -64°; C7-C8-C9-N10 -72°; N2 on C4 equatorial; C8 on C7 equatorial | 0.0 |
| 2 | C1-N2-C4-N5 -74°; C6-C7-C8-C9 -65°; C7-C8-C9-N10 92°; N2 on C4 equatorial; C8 on C7 equatorial | 5.9 |
| 3 | C1-N2-C4-N5 67°; C6-C7-C8-C9 62°; C7-C8-C9-N10 87°; N2 on C4 equatorial; C8 on C7 equatorial | 8.1 |
| 4 | C1-N2-C4-N5 -65°; C6-C7-C8-C9 -175°; C7-C8-C9-N10 71°; N2 on C4 equatorial; C8 on C7 equatorial | 17.2 |
| 5 | C1-N2-C4-N5 -67°; C6-C7-C8-C9 -65°; C7-C8-C9-N10 -75°; N2 on C4 equatorial; C8 on C7 equatorial | 17.3 |

**O=S(=O)(Nc1nnnc2nsnc12)c1ccnc2nccnc12**

| conformer | shape | ΔE (kJ/mol) |
| --- | --- | --- |
| 1 | O1-S2-N4-C5 167°; S2-N4-C5-N6 11°; O1-S2-C14-C15 123° | 0.0 |
| 2 | O1-S2-N4-C5 -64°; S2-N4-C5-N6 12°; O1-S2-C14-C15 -14° | 0.0 |
| 3 | O1-S2-N4-C5 -14°; S2-N4-C5-N6 143°; O1-S2-C14-C15 -13° | 7.0 |
| 4 | O1-S2-N4-C5 -41°; S2-N4-C5-N6 -113°; O1-S2-C14-C15 -17°; hydrogen bond N4-H···N22 2.11 Å | 7.9 |
| 5 | O1-S2-N4-C5 -50°; S2-N4-C5-N6 -175°; O1-S2-C14-C15 -15° | 8.7 |

**CSCCN(N)c1ncn([P@](C)CCO)n1**

| conformer | shape | ΔE (kJ/mol) |
| --- | --- | --- |
| 1 | C1-S2-C3-C4 -69°; S2-C3-C4-N5 -57°; C3-C4-N5-N6 -53°; C4-N5-N6-H24 -137°; C4-N5-C7-N8 28°; hydrogen bond O15-H···N16 1.96 Å | 0.0 |
| 2 | C1-S2-C3-C4 -175°; S2-C3-C4-N5 60°; C3-C4-N5-N6 -84°; C4-N5-N6-H24 -145°; C4-N5-C7-N8 -166°; hydrogen bond O15-H···N16 1.84 Å | 2.1 |
| 3 | C1-S2-C3-C4 -68°; S2-C3-C4-N5 -180°; C3-C4-N5-N6 73°; C4-N5-N6-H24 -141°; C4-N5-C7-N8 -154°; hydrogen bond O15-H···N16 1.83 Å | 3.5 |
| 4 | C1-S2-C3-C4 -180°; S2-C3-C4-N5 177°; C3-C4-N5-N6 -70°; C4-N5-N6-H24 -136°; C4-N5-C7-N8 25°; hydrogen bond O15-H···N16 1.85 Å | 4.6 |
| 5 | C1-S2-C3-C4 177°; S2-C3-C4-N5 -177°; C3-C4-N5-N6 70°; C4-N5-N6-H24 -142°; C4-N5-C7-N8 32°; hydrogen bond O15-H···N16 1.84 Å | 5.9 |

**Nc1cc(NO)cc2c1CCO2**

| conformer | shape | ΔE (kJ/mol) |
| --- | --- | --- |
| 1 | H13-N1-C2-C3 154°; C3-C4-N5-O6 25°; C4-N5-O6-H17 -122° | 0.0 |
| 2 | H13-N1-C2-C3 -26°; C3-C4-N5-O6 -158°; C4-N5-O6-H17 -121° | 0.8 |

**CC[C@H]1CCCCC[C@H]1SC**

| conformer | shape | ΔE (kJ/mol) |
| --- | --- | --- |
| 1 | C1-C2-C3-C4 57°; C8-C9-S10-C11 -73° | 0.0 |
| 2 | C1-C2-C3-C4 57°; C8-C9-S10-C11 -176° | 1.1 |
| 3 | C1-C2-C3-C4 74°; C8-C9-S10-C11 -53° | 3.4 |
| 4 | C1-C2-C3-C4 171°; C8-C9-S10-C11 70° | 3.4 |
| 5 | C1-C2-C3-C4 172°; C8-C9-S10-C11 -77° | 4.3 |